Reaction enthalpies from bond strengths (calculated, isolated molecules, 298.15 K, bond dissociation enthalpies in kcal/mol, ±0.5 kcal/mol):

O=C(O)C(NF)c1ccccc1 + S (hydrogen sulfide) -> O=C(O)S + FNCc1ccccc1
Broken: C-C in O=C(O)C(NF)c1ccccc1 76.5, S-H in S (hydrogen sulfide) 90.9
Formed: C-S in O=C(O)S 78.1, C-H in FNCc1ccccc1 85.3
ΔH = 167.4 - 163.4 = 4.0 kcal/mol

O=C(O)C(NS)B(O)O + Br (hydrogen bromide) -> O=C(O)Br + OB(O)CNS
Broken: C-C in O=C(O)C(NS)B(O)O 78.6, Br-H in Br (hydrogen bromide) 87.2
Formed: C-Br in O=C(O)Br 68.8, C-H in OB(O)CNS 84.2
ΔH = 165.8 - 153.0 = 12.8 kcal/mol